Deprotonation enthalpies of N#Cc1cccc(CO)c1 (calculated, isolated molecules, 298.15 K, from a machine-learned potential, ±2 kJ/mol):

ion formed: atom; deprotonation enthalpy (kJ/mol)
- N#Cc1cccc(C[O-])c1: O; 1502.0